**Geometry and vibrations (calculated, gas phase, Å, at the energy minimum)**

**FC(F)(F)O[C@H]1CC[C@H]2OCC[C@@H](Br)[C@H]2C1, C10H14BrF3O2**

30
C10H14BrF3O2
H 0.7093 0.7348 -2.3887
C 0.7398 0.3754 -1.3505
F -0.3436 2.3589 3.7758
Br -3.2216 -1.1686 -1.2504
O 1.4363 -0.8605 -1.3190
H 1.9964 0.0269 1.1257
C -0.5826 -2.1242 -1.8199
C -0.7015 0.1951 -0.8452
F -1.9767 1.0465 3.3198
H 1.4794 -2.6972 -2.1459
F -0.5767 0.5189 4.8742
C 0.0555 0.8349 1.4500
H -1.7316 -0.2649 0.9974
C -0.7084 -0.1894 0.6337
H -1.0221 -2.7958 -2.5572
H -0.4491 1.8031 1.4092
C -1.3647 -0.8270 -1.7605
H -0.6096 -2.6262 -0.8535
H 1.0683 2.3519 -0.6335
H -1.4512 -0.4021 -2.7596
H -0.2267 -1.1570 0.7785
H -1.2198 1.1514 -0.9657
C -0.6835 1.0640 3.6754
C 0.8585 -1.8063 -2.2004
C 1.4857 0.9790 0.9789
H 0.8977 -1.4189 -3.2266
H 2.5386 1.4121 -0.8573
O 0.0962 0.3926 2.8306
H 1.9958 1.7301 1.5809
C 1.5121 1.3624 -0.4962

Frequencies (harmonic, cm-1): 19, 48, 56, 109, 124, 141, 166, 221, 256, 262, 293, 312, 355, 359, 388, 447, 471, 488, 500, 556, 597, 632, 646, 676, 695, 743, 804, 852, 882, 893, 904, 917, 956, 978, 990, 1009, 1033, 1078, 1082, 1096, 1131, 1148, 1154, 1174, 1179, 1191, 1220, 1236, 1245, 1268, 1292, 1296, 1302, 1324, 1332, 1350, 1356, 1358, 1379, 1388, 1395, 1401, 1415, 1417, 1437, 1483, 1492, 1492, 1508, 1511, 2969, 2985, 3031, 3041, 3051, 3061, 3063, 3070, 3083, 3101, 3114, 3114, 3119, 3126
Zero-point energy: 633.0 kJ/mol
Entropy at 298.15 K (vibrations below 60 cm^-1 counted as 60): 507.1 J/(mol K)
Rotational constants (GHz): 0.544, 0.245, 0.185

**FC(F)(F)O[C@H]1CC[C@H]2OCC[C@@H](Br)[C@@H]2C1, C10H14BrF3O2**

30
C10H14BrF3O2
C -2.3409 -0.1488 2.2003
H -1.6274 -2.1554 1.9363
H 2.1336 -0.5803 0.1974
H 2.2234 1.0961 -1.6417
H 0.4074 -0.0085 2.6757
H -1.4871 0.2622 -1.6200
Br 1.3150 -2.2722 2.3294
H -0.8045 1.5572 1.0477
H -1.3412 -1.5004 3.5512
C -1.3412 -1.2594 2.4883
C -1.0717 0.6875 0.4233
H -2.1118 0.7347 2.8105
H -3.3530 -0.4714 2.4318
H -0.2620 -1.2345 -0.0276
F 3.0394 -1.3176 -2.1209
F 2.5058 -0.0379 -3.7557
H 0.0859 1.9322 -2.5813
C 0.0376 -0.8157 2.0425
H 0.4170 2.5714 -0.9762
C 2.0123 -0.9404 -2.8947
C 0.1511 1.6658 -1.5273
O -2.3364 0.2060 0.8309
C 1.3566 0.1762 0.1062
O 0.9807 -0.4697 -2.1949
C 0.0205 -0.3768 0.5896
H 1.6512 1.0245 0.7326
C 1.2732 0.6638 -1.3302
C -1.1811 1.1227 -1.0234
F 1.6082 -1.9898 -3.5879
H -1.9607 1.8784 -1.1119

Frequencies (harmonic, cm-1): 21, 38, 52, 98, 122, 156, 184, 192, 244, 270, 318, 335, 364, 383, 421, 453, 460, 466, 499, 512, 574, 583, 632, 661, 720, 740, 806, 864, 875, 887, 906, 926, 945, 979, 1009, 1034, 1050, 1070, 1100, 1107, 1131, 1144, 1146, 1173, 1180, 1194, 1207, 1225, 1249, 1256, 1274, 1292, 1315, 1326, 1331, 1349, 1355, 1375, 1378, 1385, 1394, 1403, 1413, 1417, 1430, 1481, 1485, 1492, 1504, 1508, 2926, 2983, 3025, 3041, 3047, 3055, 3059, 3073, 3090, 3103, 3111, 3112, 3117, 3118
Zero-point energy: 632.4 kJ/mol
Entropy at 298.15 K (vibrations below 60 cm^-1 counted as 60): 506.1 J/(mol K)
Rotational constants (GHz): 0.533, 0.270, 0.198

**FC(F)(F)O[C@H]1CC[C@H]2OCNCC[C@]23SCCCC[C@H]3CO1, C15H24F3NO3S**

47
C15H24F3NO3S
O 2.5780 -1.2154 0.9798
H -2.6736 -0.3633 -0.8572
H -3.2592 2.0120 1.9869
C 0.1013 2.1088 2.7954
H 0.4165 2.7301 1.9577
H 2.5780 2.3129 -0.7569
H 0.9197 0.7664 -1.1326
H 0.6333 2.4718 3.6758
H 1.4435 -1.2357 -1.6005
C 2.2667 1.8346 0.1753
C -2.2148 1.7472 1.8164
H -3.0912 -0.1452 1.2893
H -1.9126 2.2868 0.9148
F -2.5521 -1.3871 -4.2121
H 0.1306 -3.5642 -1.7865
C 1.2206 -1.2904 0.5790
H 0.1684 1.9661 -0.1375
C 1.1752 -1.9432 -0.8172
H 2.1346 2.6412 0.8942
H 1.9762 -2.6808 -0.7730
C -2.1178 0.2303 1.6164
H -2.0636 -2.1250 -2.0294
H 4.4309 -0.7221 0.4616
C 0.4212 0.0376 0.8063
C -1.0992 -0.3092 0.5977
C -1.0146 -1.8227 -2.1090
C -1.6519 0.0275 -0.7901
H -0.6688 -2.9960 -0.3447
H -1.1722 -1.3915 0.7204
N 3.3723 1.0286 0.6770
H 3.3693 1.0411 1.6868
F -0.8142 -0.2104 -4.6674
C -0.1117 -2.6655 -1.2207
C 0.9103 1.1636 -0.1183
C -1.3960 2.2349 3.0017
H -1.6902 1.6763 3.8931
C -1.2363 -1.4493 -4.4384
O -0.5670 -2.0588 -3.4405
H 0.7941 -2.0107 1.2847
H -1.7039 1.1046 -0.9330
F -1.0397 -2.1505 -5.5456
H -1.9239 -0.2365 2.5815
O -0.9001 -0.4517 -1.8901
H -1.6199 3.2876 3.1942
S 0.7683 0.4367 2.5743
H 3.2490 -0.3889 -0.8170
C 3.4364 -0.3326 0.2576

Frequencies (harmonic, cm-1): 23, 32, 60, 76, 91, 125, 145, 162, 173, 180, 196, 216, 231, 244, 261, 271, 293, 319, 327, 332, 340, 352, 372, 400, 424, 424, 444, 464, 475, 499, 538, 567, 601, 613, 619, 632, 655, 680, 700, 712, 742, 777, 806, 824, 839, 865, 874, 896, 899, 917, 935, 940, 963, 980, 994, 1022, 1029, 1041, 1052, 1066, 1077, 1096, 1103, 1107, 1125, 1138, 1146, 1156, 1169, 1179, 1204, 1219, 1226, 1230, 1238, 1263, 1271, 1281, 1283, 1288, 1293, 1297, 1322, 1335, 1340, 1351, 1357, 1368, 1371, 1384, 1387, 1395, 1402, 1405, 1407, 1409, 1416, 1421, 1426, 1433, 1459, 1486, 1489, 1495, 1499, 1501, 1503, 1505, 1508, 1520, 1539, 3003, 3018, 3022, 3025, 3026, 3027, 3031, 3041, 3047, 3052, 3052, 3062, 3069, 3070, 3077, 3088, 3091, 3104, 3109, 3110, 3112, 3116, 3119, 3557
Zero-point energy: 1044.2 kJ/mol
Entropy at 298.15 K (vibrations below 60 cm^-1 counted as 60): 611.3 J/(mol K)
Rotational constants (GHz): 0.406, 0.156, 0.133

**FC(F)(F)O[C@H]1CC[C@H]2OCNCC[C@]23SCCCC[C@@H]3CO1, C15H24F3NO3S**

47
C15H24F3NO3S
H 0.2872 -2.4746 1.2986
C -0.0749 -0.2961 -1.3668
H -0.7919 1.1143 4.0385
H 0.2849 -2.6602 -2.4853
H -0.2095 1.9809 0.3558
H -1.7390 -2.0189 2.1274
H -1.7267 -3.4137 0.4587
C 1.8209 4.5052 -1.5431
H -2.4179 -2.7107 -1.4685
H 0.4535 2.4972 -1.5060
H -3.4159 -1.5546 1.9678
H 1.0391 -2.3788 -0.2585
C -0.7623 -2.3471 -2.5062
C 0.2540 -0.0745 2.5721
O 2.3192 3.2916 -1.8202
C -2.3997 -1.1624 2.0026
F 1.4851 4.6571 -0.2595
H -1.1985 1.5169 2.3915
H 1.1268 0.3152 3.0991
H -1.1586 -2.5213 -3.5035
S -2.0987 -0.4632 0.3598
F 0.7164 4.7705 -2.2554
N -1.5009 -3.1222 -1.5643
C -0.9917 0.6801 3.0582
C -2.2437 -0.1855 3.1602
C 0.5859 0.0647 1.0723
H -0.4607 0.7224 -1.4062
C 1.8188 1.0548 -2.3982
H -0.3700 -4.2680 -0.2329
C -0.3048 -0.7700 0.0983
C 1.4017 -0.2889 -1.8076
H 1.3149 1.2433 -3.3468
O -0.8836 -0.9360 -2.3426
H 1.5979 -0.3367 0.9639
H -3.1219 0.4591 3.2164
H 2.0696 -0.5224 -0.9824
C 0.7199 1.5627 0.7517
O 1.8076 1.8336 -0.1301
F 2.7330 5.4092 -1.8483
H 0.1889 -1.1258 2.8585
C -0.9039 -3.3142 -0.2476
H 1.5457 -1.0621 -2.5605
H -2.2190 -0.7675 4.0857
H 2.8931 1.0664 -2.5822
C 0.0790 -2.2503 0.2501
C 1.4974 2.1845 -1.4379
H 0.9531 2.0959 1.6733

Frequencies (harmonic, cm-1): 28, 42, 52, 94, 114, 132, 137, 145, 158, 185, 195, 213, 225, 235, 244, 248, 284, 303, 329, 341, 351, 371, 375, 391, 408, 448, 470, 482, 494, 511, 534, 536, 567, 610, 632, 637, 682, 685, 693, 705, 734, 767, 776, 808, 840, 853, 892, 895, 899, 927, 944, 958, 968, 982, 994, 1004, 1038, 1044, 1053, 1057, 1076, 1090, 1092, 1107, 1112, 1125, 1143, 1165, 1172, 1193, 1195, 1203, 1220, 1226, 1238, 1259, 1267, 1279, 1285, 1292, 1299, 1304, 1319, 1327, 1328, 1336, 1345, 1363, 1369, 1378, 1387, 1394, 1399, 1406, 1407, 1411, 1423, 1426, 1430, 1456, 1466, 1485, 1488, 1489, 1495, 1502, 1503, 1506, 1514, 1519, 1533, 3020, 3023, 3024, 3030, 3032, 3038, 3042, 3051, 3052, 3057, 3063, 3065, 3074, 3078, 3079, 3084, 3091, 3096, 3098, 3110, 3115, 3116, 3131, 3559
Zero-point energy: 1044.3 kJ/mol
Entropy at 298.15 K (vibrations below 60 cm^-1 counted as 60): 610.8 J/(mol K)
Rotational constants (GHz): 0.398, 0.155, 0.127

**FC(F)(F)O[C@H]1CC[C@H]2OCO[C@H]2S1, C7H9F3O3S**

23
C7H9F3O3S
H 0.8318 -2.7781 -2.3755
C 0.0487 0.9302 1.0035
C -1.0125 0.7571 -0.0661
C 0.5538 -1.7211 -2.2745
S 0.9937 -0.5765 1.3615
H -2.6361 -0.5734 -0.5555
H -1.7122 1.5867 0.0277
F 2.1984 3.6699 1.0039
H -1.2367 -2.6758 -0.1886
C 1.3507 2.8103 1.5331
H 0.7245 -1.1794 -3.1991
O -0.7997 -1.6065 -1.9051
C -0.8445 -1.7001 -0.4819
F 1.9690 2.1493 2.5173
H -0.4026 1.2155 1.9529
O 1.2912 -1.1219 -1.2424
O 0.9032 2.0020 0.5635
F 0.3587 3.5034 2.1123
H -0.5319 0.8414 -1.0401
H -2.0076 -0.7902 1.0744
H 1.0389 -2.5721 0.2061
C 0.6460 -1.5880 -0.0680
C -1.7248 -0.5825 0.0407

Frequencies (harmonic, cm-1): 35, 41, 65, 95, 150, 214, 249, 270, 294, 324, 379, 404, 453, 479, 497, 528, 616, 638, 672, 706, 736, 758, 794, 865, 882, 907, 974, 981, 1009, 1041, 1055, 1074, 1107, 1128, 1132, 1178, 1188, 1205, 1228, 1251, 1275, 1298, 1309, 1326, 1327, 1339, 1364, 1392, 1398, 1416, 1421, 1481, 1500, 1548, 2982, 3021, 3047, 3060, 3068, 3087, 3109, 3122, 3147
Zero-point energy: 446.5 kJ/mol
Entropy at 298.15 K (vibrations below 60 cm^-1 counted as 60): 461.2 J/(mol K)
Rotational constants (GHz): 1.346, 0.355, 0.345